**Reaction enthalpies from bond strengths (calculated, isolated molecules, 298.15 K, bond dissociation enthalpies in kcal/mol, from a machine-learned potential, ±0.7 kcal/mol)**

COc1cc(OC(C(N)c2ncn(C#N)n2)[Si](C)(C)C)nnn1 + chlorine, ClCl → hydrogen chloride, Cl + COc1cc(OC(C(N)c2ncn(C#N)n2)[Si](C)(C)CCl)nnn1: ΔH -23.3 kcal/mol
  broken: H-C in COc1cc(OC(C(N)c2ncn(C#N)n2)[Si](C)(C)C)nnn1 101.0, Cl-Cl in chlorine, ClCl 57.8
  formed: H-Cl in hydrogen chloride, Cl 103.0, C-Cl in COc1cc(OC(C(N)c2ncn(C#N)n2)[Si](C)(C)CCl)nnn1 79.1

COc1cc([N+](=O)[O-])nc(C#N)c1S + chlorine, ClCl → N#Cc1nc([N+](=O)[O-])cc(OCCl)c1S + hydrogen chloride, Cl: ΔH -27.6 kcal/mol
  broken: C-H in COc1cc([N+](=O)[O-])nc(C#N)c1S 100.1, Cl-Cl in chlorine, ClCl 57.8
  formed: C-Cl in N#Cc1nc([N+](=O)[O-])cc(OCCl)c1S 82.5, H-Cl in hydrogen chloride, Cl 103.0